Distorted molecules: computed positions (Å) and forces (kcal/mol/Å, ±0.2); atoms in the order of the SMILES, hydrogens last

# OB(O)C[SiH3]

Energy above the relaxed shape: 108.1 kcal/mol

atom x y z Fx Fy Fz
O1 -2.304 -0.180 0.359 282.3 239.6 166.9
B2 -1.045 0.351 -0.559 -105.8 -11.1 301.7
O3 -1.084 -0.157 -1.623 40.2 -29.1 -345.3
C4 0.064 0.740 0.304 89.2 61.2 54.6
Si5 1.551 -0.528 0.721 -21.7 66.3 -93.6
H6 -2.781 -0.618 -0.100 -222.2 -200.7 -212.9
H7 -0.486 0.385 -2.365 -48.1 -59.9 64.1
H8 0.614 1.523 -0.310 -4.4 -4.2 24.2
H9 -0.251 1.152 1.332 10.5 -7.5 -40.5
H10 1.920 -1.236 -0.549 6.2 11.5 4.0
H11 1.004 -1.485 1.400 -44.6 -82.0 68.3
H12 2.659 0.029 1.411 18.3 15.9 8.6

# C[Si](C)(C)[C@@H]1CC[C@H](S)C1

Energy above the relaxed shape: 12.6 kcal/mol

atom x y z Fx Fy Fz
C1 -1.503 -2.329 1.050 26.8 -15.8 -47.6
Si2 0.008 -1.450 0.303 -9.4 -20.1 -0.1
C3 0.076 -1.771 -1.537 -21.9 -24.3 -4.2
C4 1.576 -2.074 1.105 -9.3 -16.4 7.9
C5 -0.154 0.352 0.561 -37.5 46.0 52.3
C6 -1.496 1.039 -0.075 71.7 17.6 12.2
C7 -0.883 2.285 -0.844 -62.6 -9.6 0.9
C8 0.385 2.615 -0.126 24.7 -2.1 -30.4
S9 1.408 3.728 -1.221 -20.1 -10.8 7.2
C10 1.006 1.247 0.110 -4.2 -21.8 -40.3
H11 -1.399 -3.414 0.874 -1.1 7.7 1.6
H12 -1.564 -2.178 2.079 -6.6 8.5 40.1
H13 -2.396 -2.013 0.536 -10.2 4.2 0.3
H14 0.923 -1.329 -2.001 19.7 12.9 -7.5
H15 -0.815 -1.390 -2.079 9.0 -7.3 8.2
H16 0.177 -2.863 -1.742 -6.4 15.7 3.4
H17 1.685 -3.177 0.931 1.4 22.4 5.7
H18 2.423 -1.546 0.695 9.5 0.1 -4.7
H19 1.560 -1.862 2.189 0.0 -6.2 -9.0
H20 -0.296 0.539 1.701 8.4 -10.9 -35.7
H21 -2.182 1.311 0.712 -3.7 3.5 3.2
H22 -1.944 0.363 -0.732 -22.1 -20.1 -25.5
H23 -0.737 1.981 -1.891 9.0 3.2 7.1
H24 -1.659 3.091 -0.875 20.0 -8.3 2.0
H25 0.204 3.098 0.809 -4.3 11.1 13.3
H26 2.415 3.818 -0.379 12.9 2.5 7.8
H27 1.389 0.834 -0.868 -6.3 14.9 16.4
H28 1.841 1.233 0.772 12.7 3.1 15.3